## Conformers (calculated, isolated molecules, atoms numbered as in the SMILES, hydrogens last, ±0.1 kcal/mol)

### C=CCN(C)/C=C/Cc1ccccc1

{"conformer": "1", "shape": "C1-C2-C3-N4 119°; C2-C3-N4-C5 -65°; C3-N4-C6-C7 -147°; C6-C7-C8-C9 -5°; C7-C8-C9-C10 91°", "delta_e_kcal_per_mol": 0.00}
{"conformer": "2", "shape": "C1-C2-C3-N4 119°; C2-C3-N4-C5 -65°; C3-N4-C6-C7 -146°; C6-C7-C8-C9 115°; C7-C8-C9-C10 118°", "delta_e_kcal_per_mol": 0.02}
{"conformer": "3", "shape": "C1-C2-C3-N4 -120°; C2-C3-N4-C5 64°; C3-N4-C6-C7 146°; C6-C7-C8-C9 119°; C7-C8-C9-C10 113°", "delta_e_kcal_per_mol": 0.02}
{"conformer": "4", "shape": "C1-C2-C3-N4 6°; C2-C3-N4-C5 75°; C3-N4-C6-C7 155°; C6-C7-C8-C9 118°; C7-C8-C9-C10 117°", "delta_e_kcal_per_mol": 0.07}
{"conformer": "5", "shape": "C1-C2-C3-N4 8°; C2-C3-N4-C5 74°; C3-N4-C6-C7 158°; C6-C7-C8-C9 -114°; C7-C8-C9-C10 -139°", "delta_e_kcal_per_mol": 0.40}

### CO[C@@H]1CCCc2nonc2[C@@H]1S(=O)(=O)Nc1cccnn1

{"conformer": "1", "shape": "C1-O2-C3-C4 -143°; C11-C12-S13-O14 -80°; C12-S13-N16-C17 -72°; S13-N16-C17-C18 -50°; hydrogen bond N16-H···O2 2.24 Å", "delta_e_kcal_per_mol": 0.00}
{"conformer": "2", "shape": "C1-O2-C3-C4 -80°; C11-C12-S13-O14 -39°; C12-S13-N16-C17 64°; S13-N16-C17-C18 22°", "delta_e_kcal_per_mol": 2.89}
{"conformer": "3", "shape": "C1-O2-C3-C4 -160°; C11-C12-S13-O14 -70°; C12-S13-N16-C17 -171°; S13-N16-C17-C18 36°; hydrogen bond N16-H···O2 2.00 Å", "delta_e_kcal_per_mol": 3.48}
{"conformer": "4", "shape": "C1-O2-C3-C4 -113°; C11-C12-S13-O14 -64°; C12-S13-N16-C17 59°; S13-N16-C17-C18 171°", "delta_e_kcal_per_mol": 3.76}
{"conformer": "5", "shape": "C1-O2-C3-C4 -167°; C11-C12-S13-O14 151°; C12-S13-N16-C17 -94°; S13-N16-C17-C18 -152°", "delta_e_kcal_per_mol": 4.82}

### CO[C@@H]1CCCc2nonc2[C@H]1S(=O)(=O)Nc1cccnn1

{"conformer": "1", "shape": "C1-O2-C3-C4 -164°; C11-C12-S13-O14 45°; C12-S13-N16-C17 65°; S13-N16-C17-C18 41°", "delta_e_kcal_per_mol": 0.00}
{"conformer": "2", "shape": "C1-O2-C3-C4 -67°; C11-C12-S13-O14 47°; C12-S13-N16-C17 69°; S13-N16-C17-C18 34°", "delta_e_kcal_per_mol": 0.57}
{"conformer": "3", "shape": "C1-O2-C3-C4 -68°; C11-C12-S13-O14 155°; C12-S13-N16-C17 -73°; S13-N16-C17-C18 -20°", "delta_e_kcal_per_mol": 1.62}
{"conformer": "4", "shape": "C1-O2-C3-C4 -155°; C11-C12-S13-O14 -177°; C12-S13-N16-C17 68°; S13-N16-C17-C18 35°", "delta_e_kcal_per_mol": 4.61}
{"conformer": "5", "shape": "C1-O2-C3-C4 -75°; C11-C12-S13-O14 51°; C12-S13-N16-C17 -70°; S13-N16-C17-C18 -55°; hydrogen bond N16-H···N10 2.18 Å", "delta_e_kcal_per_mol": 5.76}

### N#CC/C=C/[C@@H](O)CCl

{"conformer": "1", "shape": "C2-C3-C4-C5 2°; C4-C5-C6-O7 -2°; C5-C6-O7-H15 176°; C5-C6-C8-Cl9 177°", "delta_e_kcal_per_mol": 0.00}
{"conformer": "2", "shape": "C2-C3-C4-C5 -4°; C4-C5-C6-O7 126°; C5-C6-O7-H15 171°; C5-C6-C8-Cl9 -178°", "delta_e_kcal_per_mol": 1.27}
{"conformer": "3", "shape": "C2-C3-C4-C5 119°; C4-C5-C6-O7 -8°; C5-C6-O7-H15 174°; C5-C6-C8-Cl9 177°", "delta_e_kcal_per_mol": 1.38}
{"conformer": "4", "shape": "C2-C3-C4-C5 -120°; C4-C5-C6-O7 -1°; C5-C6-O7-H15 177°; C5-C6-C8-Cl9 178°", "delta_e_kcal_per_mol": 1.57}
{"conformer": "5", "shape": "C2-C3-C4-C5 -123°; C4-C5-C6-O7 129°; C5-C6-O7-H15 172°; C5-C6-C8-Cl9 -178°", "delta_e_kcal_per_mol": 1.73}

### N#CC/C=C\[C@@H](O)CCl

{"conformer": "1", "shape": "C2-C3-C4-C5 74°; C4-C5-C6-O7 138°; C5-C6-O7-H15 171°; C5-C6-C8-Cl9 -177°", "delta_e_kcal_per_mol": 0.00}
{"conformer": "2", "shape": "C2-C3-C4-C5 -126°; C4-C5-C6-O7 -15°; C5-C6-O7-H15 176°; C5-C6-C8-Cl9 175°", "delta_e_kcal_per_mol": 0.41}
{"conformer": "3", "shape": "C2-C3-C4-C5 135°; C4-C5-C6-O7 56°; C5-C6-O7-H15 65°; C5-C6-C8-Cl9 -64°", "delta_e_kcal_per_mol": 0.74}
{"conformer": "4", "shape": "C2-C3-C4-C5 -170°; C4-C5-C6-O7 -10°; C5-C6-O7-H15 178°; C5-C6-C8-Cl9 177°", "delta_e_kcal_per_mol": 0.75}
{"conformer": "5", "shape": "C2-C3-C4-C5 -127°; C4-C5-C6-O7 139°; C5-C6-O7-H15 -55°; C5-C6-C8-Cl9 70°", "delta_e_kcal_per_mol": 0.98}

### O=C(Oc1ncc(CO)cc1C(F)(F)F)c1cnncc1[N+](=O)[O-]

{"conformer": "1", "shape": "O1-C2-O3-C4 6°; C2-O3-C4-N5 77°; C6-C7-C8-O9 -133°; C7-C8-O9-H28 65°; C10-C11-C12-F13 -124°", "delta_e_kcal_per_mol": 0.00}
{"conformer": "2", "shape": "O1-C2-O3-C4 6°; C2-O3-C4-N5 78°; C6-C7-C8-O9 -134°; C7-C8-O9-H28 65°; C10-C11-C12-F13 -124°", "delta_e_kcal_per_mol": 0.26}
{"conformer": "3", "shape": "O1-C2-O3-C4 0°; C2-O3-C4-N5 81°; C6-C7-C8-O9 160°; C7-C8-O9-H28 174°; C10-C11-C12-F13 -4°", "delta_e_kcal_per_mol": 0.30}
{"conformer": "4", "shape": "O1-C2-O3-C4 12°; C2-O3-C4-N5 73°; C6-C7-C8-O9 136°; C7-C8-O9-H28 -65°; C10-C11-C12-F13 -123°", "delta_e_kcal_per_mol": 0.81}
{"conformer": "5", "shape": "O1-C2-O3-C4 10°; C2-O3-C4-N5 75°; C6-C7-C8-O9 158°; C7-C8-O9-H28 174°; C10-C11-C12-F13 113°", "delta_e_kcal_per_mol": 1.01}